**Reaction energies, calculated (isolated molecules, 298.15 K, machine-learned potential, ±3 kJ/mol)**

{"reaction": "CC(=O)COC(=O)NCF + O = CC(=O)CO + O=C(O)NCF", "type": "hydrolysis of the C(=O)-O bond", "heat_of_reaction_kj_per_mol": 2.0, "gibbs_energy_of_reaction_kj_per_mol": -5.3}
{"reaction": "CC(=O)COC(=O)NCNC(C)=O + O = CC(=O)NCNC(=O)OCC(C)(O)O", "type": "hydration of the carbonyl group", "heat_of_reaction_kj_per_mol": -24.5, "gibbs_energy_of_reaction_kj_per_mol": 25.3}